# Conformers of ClC1(/C=N\[C@@H]2COCC[C@H]3CCCC[C@@H]32)CCCCC1, computed (gas phase, atoms numbered as in the SMILES, hydrogens last, machine-learned potential, ±0.004 eV)

| conformer | shape | relative energy (eV) |
| --- | --- | --- |
| 1 | Cl1-C2-C3-N4 -65°; C3-N4-C5-C6 -104°; Cl1 on C2 axial; C3 on C2 equatorial; C9 on C10 equatorial; C5 on C15 equatorial | 0.000 |
| 2 | Cl1-C2-C3-N4 52°; C3-N4-C5-C6 -105°; Cl1 on C2 axial; C3 on C2 equatorial; C9 on C10 equatorial; C5 on C15 equatorial | 0.007 |
| 3 | Cl1-C2-C3-N4 112°; C3-N4-C5-C6 -82°; Cl1 on C2 axial; C3 on C2 equatorial; C9 on C10 equatorial; C5 on C15 equatorial | 0.036 |
| 4 | Cl1-C2-C3-N4 116°; C3-N4-C5-C6 -95°; Cl1 on C2 axial; C3 on C2 equatorial; C9 on C10 equatorial; C5 on C15 equatorial | 0.102 |
| 5 | Cl1-C2-C3-N4 57°; C3-N4-C5-C6 -105° | 0.179 |